Electron affinities of radicals, computed (gas phase, 298.15 K, ±0.02 eV)

radical	anion	electron affinity (eV)
CSCC([NH])CN(C)C	CSCC([NH-])CN(C)C	1.154
[NH]Cc1c[nH]c([N+](=O)[O-])n1	[NH-]Cc1c[nH]c([N+](=O)[O-])n1	1.409
[O]N=Cc1cccs1	[O-]N=Cc1cccs1	2.122
NCC1=C[N]C([N+](=O)[O-])=N1	NCc1c[n-]c([N+](=O)[O-])n1	3.691